Conformers, computed (isolated molecules, atoms numbered as in the SMILES, hydrogens last, machine-learned potential, ±0.1 kcal/mol):

**COC(=O)C/N=C(/CS)OC**

conformer: shape | ΔE (kcal/mol)
- 1: C1-O2-C3-O4 0°; O2-C3-C5-N6 179°; C3-C5-N6-C7 75°; N6-C7-C8-S9 99°; C7-C8-S9-H19 -40° | 0.00
- 2: C1-O2-C3-O4 -1°; O2-C3-C5-N6 172°; C3-C5-N6-C7 71°; N6-C7-C8-S9 -107°; C7-C8-S9-H19 58° | 0.06
- 3: C1-O2-C3-O4 2°; O2-C3-C5-N6 21°; C3-C5-N6-C7 65°; N6-C7-C8-S9 98°; C7-C8-S9-H19 -50° | 0.99
- 4: C1-O2-C3-O4 -1°; O2-C3-C5-N6 171°; C3-C5-N6-C7 69°; N6-C7-C8-S9 -8°; C7-C8-S9-H19 12° | 1.57

**COC(=O)C/N=C(\CS)OC**

- 1: C1-O2-C3-O4 -1°; O2-C3-C5-N6 153°; C3-C5-N6-C7 80°; N6-C7-C8-S9 87°; C7-C8-S9-H19 58° | 0.00
- 2: C1-O2-C3-O4 -1°; O2-C3-C5-N6 154°; C3-C5-N6-C7 81°; N6-C7-C8-S9 94°; C7-C8-S9-H19 -64° | 0.95
- 3: C1-O2-C3-O4 -1°; O2-C3-C5-N6 178°; C3-C5-N6-C7 101°; N6-C7-C8-S9 -71°; C7-C8-S9-H19 -44° | 1.65
- 4: C1-O2-C3-O4 2°; O2-C3-C5-N6 50°; C3-C5-N6-C7 -117°; N6-C7-C8-S9 91°; C7-C8-S9-H19 -51° | 1.66

**CP(C)CC(=O)CC1CCC1**

- 1: C1-P2-C4-C5 -174°; P2-C4-C5-O6 95°; C4-C5-C7-C8 162°; C5-C7-C8-C9 -171° | 0.00
- 2: C1-P2-C4-C5 59°; P2-C4-C5-O6 -78°; C4-C5-C7-C8 -172°; C5-C7-C8-C9 177° | 0.08
- 3: C1-P2-C4-C5 -176°; P2-C4-C5-O6 93°; C4-C5-C7-C8 178°; C5-C7-C8-C9 176° | 0.32
- 4: C1-P2-C4-C5 -61°; P2-C4-C5-O6 76°; C4-C5-C7-C8 177°; C5-C7-C8-C9 71° | 0.38
- 5: C1-P2-C4-C5 58°; P2-C4-C5-O6 -80°; C4-C5-C7-C8 83°; C5-C7-C8-C9 170° | 0.88